## Conformers (computed, gas phase, atoms numbered as in the SMILES, hydrogens last, machine-learned potential, ±0.1 kcal/mol)

### C#C[C@@H]1CO[C@@H](S(N)(=O)=O)[C@H](N(C)/C=C/[C@]2(O)CCOC2)C1

conformer  shape                                                                                                                                                                   ΔE (kcal/mol)
1          O5-C6-S7-N8 -36°; C6-S7-N8-H28 -71°; C6-C11-N12-C13 -71°; C11-N12-C14-C15 158°; C14-C15-C16-O17 -110°; C2 on C3 equatorial; S7 on C6 equatorial; N12 on C11 equatorial  0.00
2          O5-C6-S7-N8 -59°; C6-S7-N8-H28 -122°; C6-C11-N12-C13 86°; C11-N12-C14-C15 151°; C14-C15-C16-O17 0°                                                                      0.74
3          O5-C6-S7-N8 -61°; C6-S7-N8-H28 109°; C6-C11-N12-C13 148°; C11-N12-C14-C15 12°; C14-C15-C16-O17 -11°                                                                     3.00
4          O5-C6-S7-N8 -58°; C6-S7-N8-H28 -120°; C6-C11-N12-C13 85°; C11-N12-C14-C15 150°; C14-C15-C16-O17 106°                                                                    3.53
5          O5-C6-S7-N8 -56°; C6-S7-N8-H28 108°; C6-C11-N12-C13 -39°; C11-N12-C14-C15 166°; C14-C15-C16-O17 117°; C2 on C3 axial; S7 on C6 axial; N12 on C11 axial                  4.06

### COC(=O)CC[C@@H](C)C(=O)OC

conformer  shape                                                                                     ΔE (kcal/mol)
1          C1-O2-C3-O4 6°; O2-C3-C5-C6 78°; C3-C5-C6-C7 67°; C5-C6-C7-C8 170°; C6-C7-C9-O10 -40°     0.00
2          C1-O2-C3-O4 5°; O2-C3-C5-C6 133°; C3-C5-C6-C7 -66°; C5-C6-C7-C8 -54°; C6-C7-C9-O10 -107°  0.06
3          C1-O2-C3-O4 -1°; O2-C3-C5-C6 167°; C3-C5-C6-C7 -67°; C5-C6-C7-C8 179°; C6-C7-C9-O10 -70°  0.10
4          C1-O2-C3-O4 0°; O2-C3-C5-C6 170°; C3-C5-C6-C7 -70°; C5-C6-C7-C8 174°; C6-C7-C9-O10 101°   0.73
5          C1-O2-C3-O4 0°; O2-C3-C5-C6 -56°; C3-C5-C6-C7 -56°; C5-C6-C7-C8 176°; C6-C7-C9-O10 -28°   0.83

### O=C(Nc1cnccn1)Nc1nnn[nH]1

conformer  shape                                                                                                                                          ΔE (kcal/mol)
1          O1-C2-N3-C4 180°; C2-N3-C4-C5 -179°; O1-C2-N10-C11 0°; C2-N10-C11-N12 -180°; hydrogen bond N10-H···N9 1.90 Å; hydrogen bond N15-H···O1 2.13 Å  0.00
2          O1-C2-N3-C4 0°; C2-N3-C4-C5 0°; O1-C2-N10-C11 0°; C2-N10-C11-N12 180°; hydrogen bond N15-H···O1 2.13 Å                                         3.93
3          O1-C2-N3-C4 1°; C2-N3-C4-C5 -1°; O1-C2-N10-C11 -179°; C2-N10-C11-N12 0°; hydrogen bond N3-H···N12 1.94 Å                                       6.40
4          O1-C2-N3-C4 180°; C2-N3-C4-C5 42°; O1-C2-N10-C11 0°; C2-N10-C11-N12 -177°; hydrogen bond N15-H···O1 2.13 Å                                     6.97

### C[Si](C)(C)[C@@H]1CCN[C@@H](NN)[C@@H]1[N+](=O)[O-]

conformer  shape                                                                                                                                         ΔE (kcal/mol)
1          C1-Si2-C5-C6 54°; N8-C9-N10-N11 -164°; C9-N10-N11-H33 -156°; C9-C12-N13-O14 135°; Si2 on C5 equatorial; N10 on C9 axial; N13 on C12 axial     0.00
2          C1-Si2-C5-C6 179°; N8-C9-N10-N11 -159°; C9-N10-N11-H33 29°; C9-C12-N13-O14 128°; Si2 on C5 equatorial; N10 on C9 axial; N13 on C12 axial      1.04
3          C1-Si2-C5-C6 -39°; N8-C9-N10-N11 -59°; C9-N10-N11-H33 27°; C9-C12-N13-O14 139°; Si2 on C5 axial; N10 on C9 equatorial; N13 on C12 equatorial  2.73
4          C1-Si2-C5-C6 -176°; N8-C9-N10-N11 -55°; C9-N10-N11-H33 -89°; C9-C12-N13-O14 -49°                                                              4.05
5          C1-Si2-C5-C6 -61°; N8-C9-N10-N11 -176°; C9-N10-N11-H33 85°; C9-C12-N13-O14 139°                                                               4.18

### C[Si](C)(C)[C@@H]1CCN[C@H](NN)[C@@H]1[N+](=O)[O-]

conformer  shape                                                                                                                                                                           ΔE (kcal/mol)
1          C1-Si2-C5-C6 -61°; N8-C9-N10-N11 166°; C9-N10-N11-H33 -95°; C9-C12-N13-O14 121°; Si2 on C5 equatorial; N10 on C9 equatorial; N13 on C12 axial; hydrogen bond N8-H···O15 2.27 Å  0.00
2          C1-Si2-C5-C6 -63°; N8-C9-N10-N11 56°; C9-N10-N11-H33 88°; C9-C12-N13-O14 134°; Si2 on C5 equatorial; N10 on C9 equatorial; N13 on C12 axial; hydrogen bond N8-H···O15 2.29 Å    0.09
3          C1-Si2-C5-C6 178°; N8-C9-N10-N11 168°; C9-N10-N11-H33 86°; C9-C12-N13-O14 -67°; Si2 on C5 equatorial; N10 on C9 equatorial; N13 on C12 axial                                    0.45
4          C1-Si2-C5-C6 -180°; N8-C9-N10-N11 62°; C9-N10-N11-H33 -98°; C9-C12-N13-O14 129°; Si2 on C5 equatorial; N10 on C9 equatorial; N13 on C12 axial                                   3.12

### C[Si](C)(C)[C@@H]1CCN[C@H](NN)[C@H]1[N+](=O)[O-]

conformer  shape                                                                                                                                              ΔE (kcal/mol)
1          C1-Si2-C5-C6 -45°; N8-C9-N10-N11 -50°; C9-N10-N11-H33 -93°; C9-C12-N13-O14 64°; Si2 on C5 equatorial; N10 on C9 equatorial; N13 on C12 equatorial  0.00
2          C1-Si2-C5-C6 75°; N8-C9-N10-N11 57°; C9-N10-N11-H33 89°; C9-C12-N13-O14 60°; Si2 on C5 equatorial; N10 on C9 equatorial; N13 on C12 equatorial     0.55
3          C1-Si2-C5-C6 72°; N8-C9-N10-N11 165°; C9-N10-N11-H33 -146°; C9-C12-N13-O14 75°; Si2 on C5 equatorial; N10 on C9 equatorial; N13 on C12 equatorial  1.17
4          C1-Si2-C5-C6 74°; N8-C9-N10-N11 67°; C9-N10-N11-H33 -153°; C9-C12-N13-O14 57°; Si2 on C5 equatorial; N10 on C9 equatorial; N13 on C12 equatorial   1.74
5          C1-Si2-C5-C6 77°; N8-C9-N10-N11 170°; C9-N10-N11-H33 -88°; C9-C12-N13-O14 60°; Si2 on C5 equatorial; N10 on C9 equatorial; N13 on C12 equatorial   1.93